Effects of one substituent (computed, isolated molecules, 298.15 K, machine-learned potential, ±0.5 kcal/mol)

Bond dissociation enthalpy:

substituent	molecule	product	bond dissociation enthalpy (kcal/mol)
propynyl	CC#CC(N)COC(F)(F)F	CC#C[CH]N + [CH2]OC(F)(F)F	73.7
dimethylphosphino	CP(C)C(N)COC(F)(F)F	CP(C)[CH]N + [CH2]OC(F)(F)F	80.1
aminomethyl	NCC(N)COC(F)(F)F	N[CH]CN + [CH2]OC(F)(F)F	83.7
H	NCCOC(F)(F)F	[CH2]N + [CH2]OC(F)(F)F	84.6
chloro	NC(Cl)COC(F)(F)F	N[CH]Cl + [CH2]OC(F)(F)F	86.8

substituent	molecule	product	bond dissociation enthalpy (kcal/mol)
fluoro	CCCCCF	[CH2]C + [CH2]CCF	88.7
bromo	CCCCCBr	[CH2]C + [CH2]CCBr	88.8
chloro	CCCCCCl	[CH2]C + [CH2]CCCl	88.8
cyano	CCCCCC#N	[CH2]C + [CH2]CCC#N	89.0
nitro	CCCCC[N+](=O)[O-]	[CH2]C + [CH2]CC[N+](=O)[O-]	89.2

Deprotonation enthalpy:

substituent	molecule	product	deprotonation enthalpy (kcal/mol)
methoxycarbonyl	C#CCOC(=O)C(N)C(=O)OC	C#CCOC(=O)[C-](N)C(=O)OC	345.7
acetamido	C#CCOC(=O)C(N)NC(C)=O	C#CCOC(=O)[C-](N)NC(C)=O	355.1
mercapto	C#CCOC(=O)C(N)S	C#CCOC(=O)[C-](N)S	359.9
benzyl	C#CCOC(=O)C(N)Cc1ccccc1	C#CCOC(=O)[C-](N)Cc1ccccc1	363.3
aminomethyl	C#CCOC(=O)C(N)CN	C#CCOC(=O)[C-](N)CN	364.3